Bond lengths and angles of F/C=C/CN(c1ncccn1)[C@@H]1CC[C@@H]1C#CC(F)F, calculated (gas phase, atoms numbered as in the SMILES, hydrogens last)

bond	length (Å)
F1-C2	1.347
C2=C3	1.323
C3-C4	1.502
C4-N5	1.457
N5-C6	1.361
C6:N7	1.346
N7:C8	1.329
C8:C9	1.387
C9:C10	1.387
C10:N11	1.329
N5-C12	1.443
C12-C13	1.538
C13-C14	1.544
C14-C15	1.554
C15-C16	1.450
C16#C17	1.206
C17-C18	1.459
C18-F19	1.359
C18-F20	1.358
N11:C6	1.346
C15-C12	1.565

angle	value (degrees)
F1-C2-C3	121.3
C2-C3-C4	121.1
C3-C4-N5	113.5
C4-N5-C6	119.7
C4-N5-C12	121.8
C6-N5-C12	118.4
N5-C6-N7	117.6
N5-C6-N11	116.3
N7-C6-N11	126.1
C6-N7-C8	115.8
N7-C8-C9	123.2
C8-C9-C10	115.8
C9-C10-N11	123.1
C10-N11-C6	115.9